Conformers of C=Cc1cccc(N(C)C)n1, calculated (isolated molecules, atoms numbered as in the SMILES, hydrogens last, ±0.4 kJ/mol)

{"conformer": "1", "shape": "C1-C2-C3-C4 178°; C6-C7-N8-C9 -167°", "energy_above_the_lowest_kj_per_mol": 0.0}
{"conformer": "2", "shape": "C1-C2-C3-C4 -3°; C6-C7-N8-C9 164°", "energy_above_the_lowest_kj_per_mol": 4.0}